**Computed bonds broken and formed (isolated molecules, 298.15 K, bond dissociation enthalpies in kJ/mol, ±2 kJ/mol)**

NCC1CCNCC1 + Br -> NCBr + C1CCNCC1; broken C-C in NCC1CCNCC1 341.3, Br-H in Br 364.7; formed C-Br in NCBr 285.1, C-H in C1CCNCC1 414.5; ΔH 706.0 - 699.6 = 6.4 kJ/mol